Calculated conformers (gas phase, atoms numbered as in the SMILES, hydrogens last, from a machine-learned potential, ±0.1 kcal/mol)

C1C[C@H]2C[C@H]3CC[C@@H]3N[C@@H]2CCO1:

conformer: shape | relative energy (kcal/mol)
1: C2 on C3 equatorial; C6 on C5 equatorial; C7 on C8 equatorial; C11 on C10 equatorial | 0.00
2: C2 on C3 equatorial; C6 on C5 equatorial; C7 on C8 equatorial; C11 on C10 equatorial | 1.60
3: C2 on C3 equatorial; C6 on C5 equatorial; C7 on C8 equatorial; C11 on C10 equatorial | 3.55
4: C2 on C3 equatorial; C6 on C5 equatorial; C7 on C8 equatorial; C11 on C10 equatorial | 4.62

C1C[C@H]2C[C@@H]3CC[C@H]3N[C@H]2CN1:

1: differs in other angles | 0.00
2: differs in other angles | 2.16
3: differs in other angles | 2.20
4: differs in other angles | 2.54

C1C[C@H]2C[C@H]3CC[C@H]3S[C@@H]2C1:

1: C2 on C3 equatorial; C6 on C5 axial; C7 on C8 axial; C11 on C10 equatorial | 0.00
2: differs in other angles | 4.88